## Conformers (computed, gas phase, atoms numbered as in the SMILES, hydrogens last, from a machine-learned potential, ±0.004 eV)

### O[C@@H](S)[C@@H](O)Cc1ccc(F)cc1

| conformer | shape | ΔE (eV) |
| --- | --- | --- |
| 1 | H14-O1-C2-S3 34°; O1-C2-S3-H16 76°; O1-C2-C4-O5 -61°; C2-C4-O5-H18 55°; C2-C4-C6-C7 61° | 0.000 |
| 2 | H14-O1-C2-S3 -76°; O1-C2-S3-H16 -41°; O1-C2-C4-O5 -54°; C2-C4-O5-H18 -61°; C2-C4-C6-C7 63°; hydrogen bond O1-H···O5 2.26 Å | 0.022 |
| 3 | H14-O1-C2-S3 50°; O1-C2-S3-H16 63°; O1-C2-C4-O5 51°; C2-C4-O5-H18 -49°; C2-C4-C6-C7 171°; hydrogen bond O5-H···O1 2.14 Å | 0.056 |
| 4 | H14-O1-C2-S3 -77°; O1-C2-S3-H16 -39°; O1-C2-C4-O5 -51°; C2-C4-O5-H18 -66°; C2-C4-C6-C7 174°; hydrogen bond O1-H···O5 2.22 Å | 0.061 |
| 5 | H14-O1-C2-S3 53°; O1-C2-S3-H16 59°; O1-C2-C4-O5 -174°; C2-C4-O5-H18 44°; C2-C4-C6-C7 -62° | 0.087 |

### O[C@@H]([SiH3])[C@@H](O)CC(F)F

| conformer | shape | ΔE (eV) |
| --- | --- | --- |
| 1 | H10-O1-C2-Si3 69°; O1-C2-C4-O5 57°; C2-C4-O5-H16 -48°; C2-C4-C6-C7 -179°; C4-C6-C7-F8 -65°; hydrogen bond O5-H···O1 2.20 Å | 0.000 |
| 2 | H10-O1-C2-Si3 -65°; O1-C2-C4-O5 -68°; C2-C4-O5-H16 168°; C2-C4-C6-C7 169°; C4-C6-C7-F8 61° | 0.023 |
| 3 | H10-O1-C2-Si3 71°; O1-C2-C4-O5 58°; C2-C4-O5-H16 -47°; C2-C4-C6-C7 -64°; C4-C6-C7-F8 -171°; hydrogen bond O5-H···O1 2.19 Å | 0.023 |
| 4 | H10-O1-C2-Si3 -168°; O1-C2-C4-O5 53°; C2-C4-O5-H16 179°; C2-C4-C6-C7 166°; C4-C6-C7-F8 175°; hydrogen bond O1-H···O5 2.12 Å | 0.025 |
| 5 | H10-O1-C2-Si3 154°; O1-C2-C4-O5 -45°; C2-C4-O5-H16 28°; C2-C4-C6-C7 -62°; C4-C6-C7-F8 75°; hydrogen bond O5-H···O1 2.10 Å | 0.048 |

19
O[C@@H]([SiH3])[C@@H](O)CC(F)F conformer 1, 0.000 eV
O 0.341 1.825 1.623
C -0.431 0.847 0.898
Si -1.588 1.744 -0.305
C 0.607 -0.043 0.238
O 1.469 -0.595 1.221
C -0.021 -1.208 -0.499
C 1.021 -2.088 -1.134
F 1.683 -1.394 -2.102
F 0.413 -3.139 -1.749
H -0.242 2.306 2.213
H -0.998 0.226 1.602
H -0.795 2.350 -1.390
H -2.593 0.823 -0.872
H -2.276 2.799 0.466
H 1.190 0.565 -0.462
H 1.743 0.138 1.781
H -0.685 -0.864 -1.293
H -0.597 -1.815 0.200
H 1.757 -2.476 -0.437

19
O[C@@H]([SiH3])[C@@H](O)CC(F)F conformer 2, 0.023 eV
O 1.442 1.496 -0.508
C 0.539 0.545 -1.079
Si 1.472 -0.582 -2.291
C -0.192 -0.232 0.003
O 0.803 -1.030 0.631
C -0.895 0.690 0.993
C -1.839 -0.046 1.899
F -1.159 -0.980 2.642
F -2.413 0.805 2.782
H 2.071 0.994 0.020
H -0.195 1.133 -1.633
H 0.640 -1.753 -2.640
H 1.765 0.186 -3.516
H 2.737 -1.019 -1.676
H -0.936 -0.875 -0.487
H 0.440 -1.406 1.436
H -1.481 1.431 0.447
H -0.162 1.221 1.598
H -2.634 -0.578 1.377

19
O[C@@H]([SiH3])[C@@H](O)CC(F)F conformer 3, 0.023 eV
O 0.292 2.287 -0.614
C 0.417 0.852 -0.483
Si 2.189 0.450 0.053
C -0.657 0.488 0.530
O -1.930 0.903 0.058
C -0.773 -0.991 0.858
C -1.182 -1.849 -0.308
F -1.456 -3.107 0.132
F -0.154 -1.968 -1.201
H 0.788 2.570 -1.384
H 0.175 0.375 -1.436
H 2.399 0.969 1.419
H 2.469 -0.997 0.020
H 3.089 1.151 -0.885
H -0.420 1.023 1.457
H -1.817 1.806 -0.255
H -1.541 -1.103 1.622
H 0.162 -1.384 1.260
H -2.050 -1.476 -0.845

19
O[C@@H]([SiH3])[C@@H](O)CC(F)F conformer 4, 0.025 eV
O 2.483 0.219 0.747
C 1.420 0.023 -0.181
Si 1.584 -1.783 -0.718
C 0.097 0.387 0.473
O 0.293 1.699 0.990
C -1.065 0.349 -0.512
C -2.401 0.366 0.176
F -3.402 0.435 -0.732
F -2.516 1.476 0.974
H 2.311 1.063 1.178
H 1.549 0.686 -1.048
H 1.238 -2.655 0.421
H 0.663 -2.073 -1.838
H 2.968 -2.025 -1.151
H -0.086 -0.307 1.303
H -0.522 1.994 1.402
H -1.031 -0.558 -1.117
H -1.005 1.208 -1.180
H -2.579 -0.501 0.813

### O[C@H](C[C@@H]1CO1)[C@@H](O)[SiH3]

| conformer | shape | ΔE (eV) |
| --- | --- | --- |
| 1 | H10-O1-C2-C3 -54°; O1-C2-C3-C4 67°; C2-C3-C4-C5 35°; O1-C2-C7-O8 -65°; C2-C7-O8-H18 51°; hydrogen bond O1-H···O6 1.98 Å | 0.000 |
| 2 | H10-O1-C2-C3 18°; O1-C2-C3-C4 -61°; C2-C3-C4-C5 133°; O1-C2-C7-O8 54°; C2-C7-O8-H18 -51°; hydrogen bond O1-H···O6 1.97 Å | 0.010 |
| 3 | H10-O1-C2-C3 43°; O1-C2-C3-C4 -71°; C2-C3-C4-C5 124°; O1-C2-C7-O8 -177°; C2-C7-O8-H18 168°; hydrogen bond O1-H···O6 2.02 Å | 0.040 |
| 4 | H10-O1-C2-C3 173°; O1-C2-C3-C4 174°; C2-C3-C4-C5 147°; O1-C2-C7-O8 -62°; C2-C7-O8-H18 -178° | 0.055 |
| 5 | H10-O1-C2-C3 74°; O1-C2-C3-C4 -175°; C2-C3-C4-C5 148°; O1-C2-C7-O8 76°; C2-C7-O8-H18 76°; hydrogen bond O8-H···O6 1.99 Å | 0.080 |

### O[C@H](C[C@H]1CO1)[C@@H](O)[SiH3]

| conformer | shape | ΔE (eV) |
| --- | --- | --- |
| 1 | H10-O1-C2-C3 -33°; O1-C2-C3-C4 65°; C2-C3-C4-C5 -133°; O1-C2-C7-O8 58°; C2-C7-O8-H18 -50°; hydrogen bond O1-H···O6 1.97 Å; hydrogen bond O8-H···O1 2.24 Å | 0.000 |
| 2 | H10-O1-C2-C3 98°; O1-C2-C3-C4 -55°; C2-C3-C4-C5 -143°; O1-C2-C7-O8 48°; C2-C7-O8-H18 74°; hydrogen bond O1-H···O8 2.14 Å; hydrogen bond O8-H···O6 1.89 Å | 0.014 |
| 3 | H10-O1-C2-C3 179°; O1-C2-C3-C4 -68°; C2-C3-C4-C5 -148°; O1-C2-C7-O8 168°; C2-C7-O8-H18 -79°; hydrogen bond O8-H···O6 2.00 Å | 0.028 |
| 4 | H10-O1-C2-C3 -46°; O1-C2-C3-C4 72°; C2-C3-C4-C5 -129°; O1-C2-C7-O8 -64°; C2-C7-O8-H18 52°; hydrogen bond O1-H···O6 2.02 Å | 0.040 |
| 5 | H10-O1-C2-C3 -74°; O1-C2-C3-C4 -66°; C2-C3-C4-C5 -149°; O1-C2-C7-O8 172°; C2-C7-O8-H18 -80°; hydrogen bond O8-H···O6 2.01 Å | 0.070 |